Reaction enthalpies from bond strengths (calculated, isolated molecules, 298.15 K, bond dissociation enthalpies in kJ/mol, ±2 kJ/mol):

NCN1CCN(F)CC1 + F (hydrogen fluoride) -> FF (fluorine) + NCN1CCNCC1
Broken: F-N in NCN1CCN(F)CC1 301.1, F-H in F (hydrogen fluoride) 570.3
Formed: F-F in FF (fluorine) 160.4, N-H in NCN1CCNCC1 399.0
ΔH = 871.4 - 559.4 = 312.0 kJ/mol

NN1CCN(CO)CC1 + O (water) -> NO (hydroxylamine) + OCN1CCNCC1
Broken: N-N in NN1CCN(CO)CC1 270.5, O-H in O (water) 496.4
Formed: N-O in NO (hydroxylamine) 265.9, N-H in OCN1CCNCC1 399.8
ΔH = 766.9 - 665.7 = 101.2 kJ/mol